# Deprotonation enthalpies, computed (gas phase, 298.15 K, from a machine-learned potential, ±2 kJ/mol)

## O=[N+]([O-])c1ccc(C2CC2C=CS)cc1

| ion formed | atom | deprotonation enthalpy (kJ/mol) |
| --- | --- | --- |
| O=[N+]([O-])c1ccc(C2CC2C=C[S-])cc1 | S | 1395.5 |

## OB(O)C=CC1CC1C(F)F

| ion formed | atom | deprotonation enthalpy (kJ/mol) |
| --- | --- | --- |
| [O-]B(O)C=CC1CC1C(F)F | O | 1466.0 |